Bond dissociation enthalpies, computed (gas phase, 298.15 K, some bonds left out, from a machine-learned potential, ±0.5 kcal/mol)

c1nc2cnnnc2s1

bond	radicals formed	bond dissociation enthalpy (kcal/mol)
C-H	[c]1nc2cnnnc2s1 + hydrogen atom, [H]	110.9
C-H	[c]1nnnc2scnc12 + hydrogen atom, [H]	107.6

CN(C)C(=N)CC(F)F

bond	radicals formed	bond dissociation enthalpy (kcal/mol)
C-F	CN(C)C(=N)C[CH]F + fluorine atom, [F]	120.7
C-H	CN(C)C(=N)C[C](F)F + hydrogen atom, [H]	101.7
C-H	CN(C)C(=N)[CH]C(F)F + hydrogen atom, [H]	95.6
N-H	CN(C)C(=[N])CC(F)F + hydrogen atom, [H]	95.4
C-H	[CH2]N(C)C(=N)CC(F)F + hydrogen atom, [H]	90.7
C-C	CN(C)[C]=N + [CH2]C(F)F	88.2
C-C	[CH2]C(=N)N(C)C + F[CH]F	87.9
C-N	C[N]C + N=[C]CC(F)F	87.7
C-N	methyl radical, [CH3] + C[N]C(=N)CC(F)F	78.2

CC(O)CCN

bond	radicals formed	bond dissociation enthalpy (kcal/mol)
O-H	CC([O])CCN + hydrogen atom, [H]	108.2
C-H	[CH2]C(O)CCN + hydrogen atom, [H]	102.6
C-H	CC(O)[CH]CN + hydrogen atom, [H]	101.1
N-H	CC(O)CC[NH] + hydrogen atom, [H]	100.5
C-O	C[CH]CCN + hydroxyl radical, [OH]	98.5
C-H	CC(O)C[CH]N + hydrogen atom, [H]	92.5
C-H	C[C](O)CCN + hydrogen atom, [H]	92.2
C-C	C[CH]O + [CH2]CN	89.6
C-N	[CH2]CC(C)O + amino radical, [NH2]	87.9
C-C	[CH2]C(C)O + [CH2]N	85.8
C-C	methyl radical, [CH3] + NCC[CH]O	85.4

Nc1cn(C(=O)O)nn1

bond	radicals formed	bond dissociation enthalpy (kcal/mol)
C-H	Nc1[c]n(C(=O)O)nn1 + hydrogen atom, [H]	123.9
C-O	Nc1cn([C]=O)nn1 + hydroxyl radical, [OH]	113.2
C-N	amino radical, [NH2] + O=C(O)n1c[c]nn1	112.1
N-H	[NH]c1cn(C(=O)O)nn1 + hydrogen atom, [H]	92.1
C-N	NC1=C[N]N=N1 + O=[C]O	82.6

O=S(=O)(CS)NCF

bond	radicals formed	bond dissociation enthalpy (kcal/mol)
C-F	[CH2]NS(=O)(=O)CS + fluorine atom, [F]	111.6
N-H	O=S(=O)(CS)[N]CF + hydrogen atom, [H]	106.3
C-H	O=S(=O)(CS)N[CH]F + hydrogen atom, [H]	101.2
C-N	[NH]S(=O)(=O)CS + [CH2]F	96.2
C-H	O=S(=O)([CH]S)NCF + hydrogen atom, [H]	92.4
S-H	O=S(=O)(C[S])NCF + hydrogen atom, [H]	87.7
C-S	[CH2]S(=O)(=O)NCF + sulfanyl radical, [SH]	76.1
N-S	O=[S](=O)CS + [NH]CF	75.8
C-S	O=[S](=O)NCF + [CH2]S	68.6

OCC1C=CCCC1

bond	radicals formed	bond dissociation enthalpy (kcal/mol)
C-H	OCC1[C]=CCCC1 + hydrogen atom, [H]	109.0
C-H	OCC1C=[C]CCC1 + hydrogen atom, [H]	109.0
O-H	[O]CC1C=CCCC1 + hydrogen atom, [H]	105.3
C-H	OCC1[CH]CCC=C1 + hydrogen atom, [H]	99.4
C-H	OCC1C=CC[CH]C1 + hydrogen atom, [H]	99.2
C-O	hydroxyl radical, [OH] + [CH2]C1C=CCCC1	95.3
C-H	O[CH]C1C=CCCC1 + hydrogen atom, [H]	95.0
C-H	OCC1C=C[CH]CC1 + hydrogen atom, [H]	84.3
C-H	OC[C]1C=CCCC1 + hydrogen atom, [H]	82.6
C-C	[CH2]O + [CH]1C=CCCC1	71.1